**Conformers (computed, isolated molecules, atoms numbered as in the SMILES, hydrogens last, from a machine-learned potential, ±0.4 kJ/mol)**

**C=C[C@H](CF)S/C=C\CC#N**

| conformer | shape | ΔE (kJ/mol) |
| --- | --- | --- |
| 1 | C1-C2-C3-C4 -125°; C2-C3-C4-F5 -59°; C2-C3-S6-C7 -68°; C3-S6-C7-C8 -152°; C7-C8-C9-C10 142° | 0.00 |
| 2 | C1-C2-C3-C4 -126°; C2-C3-C4-F5 -59°; C2-C3-S6-C7 -68°; C3-S6-C7-C8 -148°; C7-C8-C9-C10 139° | 0.02 |
| 3 | C1-C2-C3-C4 -125°; C2-C3-C4-F5 66°; C2-C3-S6-C7 -170°; C3-S6-C7-C8 -150°; C7-C8-C9-C10 141° | 1.28 |
| 4 | C1-C2-C3-C4 2°; C2-C3-C4-F5 67°; C2-C3-S6-C7 -159°; C3-S6-C7-C8 -150°; C7-C8-C9-C10 138° | 1.38 |
| 5 | C1-C2-C3-C4 -127°; C2-C3-C4-F5 63°; C2-C3-S6-C7 -64°; C3-S6-C7-C8 -154°; C7-C8-C9-C10 -107° | 1.59 |

**C=C[C@H](CF)S/C=C/Cc1ccccc1**

| conformer | shape | ΔE (kJ/mol) |
| --- | --- | --- |
| 1 | C1-C2-C3-C4 -132°; C2-C3-C4-F5 62°; C2-C3-S6-C7 -64°; C3-S6-C7-C8 -148°; C7-C8-C9-C10 -6° | 0.00 |
| 2 | C1-C2-C3-C4 17°; C2-C3-C4-F5 171°; C2-C3-S6-C7 64°; C3-S6-C7-C8 144°; C7-C8-C9-C10 11° | 1.38 |
| 3 | C1-C2-C3-C4 -125°; C2-C3-C4-F5 65°; C2-C3-S6-C7 -174°; C3-S6-C7-C8 -145°; C7-C8-C9-C10 -7° | 1.40 |
| 4 | C1-C2-C3-C4 2°; C2-C3-C4-F5 67°; C2-C3-S6-C7 -158°; C3-S6-C7-C8 -129°; C7-C8-C9-C10 -118° | 2.78 |
| 5 | C1-C2-C3-C4 3°; C2-C3-C4-F5 66°; C2-C3-S6-C7 -154°; C3-S6-C7-C8 155°; C7-C8-C9-C10 3° | 4.47 |

**C=C[C@H](CF)S/C=C\Cc1ccccc1**

| conformer | shape | ΔE (kJ/mol) |
| --- | --- | --- |
| 1 | C1-C2-C3-C4 6°; C2-C3-C4-F5 63°; C2-C3-S6-C7 61°; C3-S6-C7-C8 143°; C7-C8-C9-C10 -121° | 0.00 |
| 2 | C1-C2-C3-C4 -123°; C2-C3-C4-F5 66°; C2-C3-S6-C7 -169°; C3-S6-C7-C8 -142°; C7-C8-C9-C10 125° | 2.47 |
| 3 | C1-C2-C3-C4 1°; C2-C3-C4-F5 67°; C2-C3-S6-C7 -158°; C3-S6-C7-C8 -153°; C7-C8-C9-C10 -102° | 2.52 |
| 4 | C1-C2-C3-C4 -124°; C2-C3-C4-F5 176°; C2-C3-S6-C7 -65°; C3-S6-C7-C8 -155°; C7-C8-C9-C10 130° | 3.78 |
| 5 | C1-C2-C3-C4 138°; C2-C3-C4-F5 56°; C2-C3-S6-C7 64°; C3-S6-C7-C8 161°; C7-C8-C9-C10 -113° | 4.41 |

**C=C[C@H](CF)S/C=C/N**

| conformer | shape | ΔE (kJ/mol) |
| --- | --- | --- |
| 1 | C1-C2-C3-C4 -119°; C2-C3-C4-F5 60°; C2-C3-S6-C7 60°; C3-S6-C7-C8 -101°; C7-C8-N9-H18 18° | 0.00 |
| 2 | C1-C2-C3-C4 20°; C2-C3-C4-F5 174°; C2-C3-S6-C7 72°; C3-S6-C7-C8 -94°; C7-C8-N9-H18 17° | 2.77 |
| 3 | C1-C2-C3-C4 -114°; C2-C3-C4-F5 -180°; C2-C3-S6-C7 71°; C3-S6-C7-C8 -102°; C7-C8-N9-H18 18° | 3.25 |
| 4 | C1-C2-C3-C4 -114°; C2-C3-C4-F5 180°; C2-C3-S6-C7 -164°; C3-S6-C7-C8 115°; C7-C8-N9-H18 151° | 3.64 |
| 5 | C1-C2-C3-C4 10°; C2-C3-C4-F5 -65°; C2-C3-S6-C7 -166°; C3-S6-C7-C8 101°; C7-C8-N9-H18 -153° | 8.72 |

**C=C[C@H](CF)S/C=C\N**

| conformer | shape | ΔE (kJ/mol) |
| --- | --- | --- |
| 1 | C1-C2-C3-C4 -123°; C2-C3-C4-F5 -57°; C2-C3-S6-C7 -176°; C3-S6-C7-C8 -94°; C7-C8-N9-H18 -13° | 0.00 |
| 2 | C1-C2-C3-C4 -123°; C2-C3-C4-F5 58°; C2-C3-S6-C7 56°; C3-S6-C7-C8 100°; C7-C8-N9-H18 157° | 0.61 |
| 3 | C1-C2-C3-C4 -129°; C2-C3-C4-F5 174°; C2-C3-S6-C7 -72°; C3-S6-C7-C8 -76°; C7-C8-N9-H18 -156° | 0.74 |
| 4 | C1-C2-C3-C4 6°; C2-C3-C4-F5 171°; C2-C3-S6-C7 -97°; C3-S6-C7-C8 -71°; C7-C8-N9-H18 -16° | 6.11 |

**C=C[C@H](CF)S/C=C/OC(C)=O**

| conformer | shape | ΔE (kJ/mol) |
| --- | --- | --- |
| 1 | C1-C2-C3-C4 -130°; C2-C3-C4-F5 62°; C2-C3-S6-C7 -64°; C3-S6-C7-C8 -128°; C7-C8-O9-C10 180° | 0.00 |
| 2 | C1-C2-C3-C4 -123°; C2-C3-C4-F5 67°; C2-C3-S6-C7 -169°; C3-S6-C7-C8 -126°; C7-C8-O9-C10 -177° | 0.62 |
| 3 | C1-C2-C3-C4 -128°; C2-C3-C4-F5 -59°; C2-C3-S6-C7 -67°; C3-S6-C7-C8 -124°; C7-C8-O9-C10 -176° | 0.94 |
| 4 | C1-C2-C3-C4 14°; C2-C3-C4-F5 171°; C2-C3-S6-C7 60°; C3-S6-C7-C8 117°; C7-C8-O9-C10 176° | 1.45 |
| 5 | C1-C2-C3-C4 -124°; C2-C3-C4-F5 59°; C2-C3-S6-C7 57°; C3-S6-C7-C8 -111°; C7-C8-O9-C10 -177° | 2.94 |